**Calculated acidities (gas phase, 298.15 K, machine-learned potential, ±0.5 kcal/mol)**

**O=C(O)c1ccc(Cl)cc1F**

| ion formed | atom | deprotonation enthalpy (kcal/mol) |
| --- | --- | --- |
| O=C([O-])c1ccc(Cl)cc1F | O | 334.8 |

**O=[N+]([O-])c1nc[nH]n1**

| ion formed | atom | deprotonation enthalpy (kcal/mol) |
| --- | --- | --- |
| O=[N+]([O-])c1nc[n-]n1 | N | 322.4 |

**C=CS(=O)(=O)CCC1CCC1**

| ion formed | atom | deprotonation enthalpy (kcal/mol) |
| --- | --- | --- |
| C=CS(=O)(=O)[CH-]CC1CCC1 | C | 363.8 |

**C#Cc1cnccc1S**

| ion formed | atom | deprotonation enthalpy (kcal/mol) |
| --- | --- | --- |
| C#Cc1cnccc1[S-] | S | 330.2 |
| [C-]#Cc1cnccc1S | C | 358.0 |

**CP(C)C(N)(O)CC(=O)O**

| ion formed | atom | deprotonation enthalpy (kcal/mol) |
| --- | --- | --- |
| CP(C)C(N)(O)CC(=O)[O-] | O | 329.8 |
| CP(C)C(N)(O)[CH-]C(=O)O | C | 350.0 |

**O=C(O)N1CCN(C(=O)O)CC1**

| ion formed | atom | deprotonation enthalpy (kcal/mol) |
| --- | --- | --- |
| O=C([O-])N1CCN(C(=O)O)CC1 | O | 337.9 |

**CCOC1CNCC1OC(F)(F)F**

| ion formed | atom | deprotonation enthalpy (kcal/mol) |
| --- | --- | --- |
| CCOC1C[N-]CC1OC(F)(F)F | N | 378.9 |